**Conformers, computed (isolated molecules, atoms numbered as in the SMILES, hydrogens last, ±0.004 eV)**

**C=C[C@@H]1C[N@]1CO**

{"conformer": "1", "shape": "C1-C2-C3-C4 -154°; C4-N5-C6-O7 -17°; N5-C6-O7-H16 86°", "energy_above_the_lowest_ev": 0.000}
{"conformer": "2", "shape": "C1-C2-C3-C4 -31°; C4-N5-C6-O7 -156°; N5-C6-O7-H16 -51°", "energy_above_the_lowest_ev": 0.002}
{"conformer": "3", "shape": "C1-C2-C3-C4 -170°; C4-N5-C6-O7 -27°; N5-C6-O7-H16 -87°", "energy_above_the_lowest_ev": 0.018}
{"conformer": "4", "shape": "C1-C2-C3-C4 -27°; C4-N5-C6-O7 89°; N5-C6-O7-H16 48°", "energy_above_the_lowest_ev": 0.031}
{"conformer": "5", "shape": "C1-C2-C3-C4 -28°; C4-N5-C6-O7 -153°; N5-C6-O7-H16 176°", "energy_above_the_lowest_ev": 0.146}

**C=C[C@@H]1C[N@@]1COC**

{"conformer": "1", "shape": "C1-C2-C3-C4 -146°; C4-N5-C6-O7 152°; N5-C6-O7-C8 67°", "energy_above_the_lowest_ev": 0.000}
{"conformer": "2", "shape": "C1-C2-C3-C4 -144°; C4-N5-C6-O7 34°; N5-C6-O7-C8 -179°", "energy_above_the_lowest_ev": 0.012}
{"conformer": "3", "shape": "C1-C2-C3-C4 70°; C4-N5-C6-O7 152°; N5-C6-O7-C8 67°", "energy_above_the_lowest_ev": 0.019}
{"conformer": "4", "shape": "C1-C2-C3-C4 -147°; C4-N5-C6-O7 168°; N5-C6-O7-C8 -65°", "energy_above_the_lowest_ev": 0.037}
{"conformer": "5", "shape": "C1-C2-C3-C4 74°; C4-N5-C6-O7 170°; N5-C6-O7-C8 -65°", "energy_above_the_lowest_ev": 0.053}

**C=C[C@@H]1C[N@]1COC**

{"conformer": "1", "shape": "C1-C2-C3-C4 -154°; C4-N5-C6-O7 97°; N5-C6-O7-C8 67°", "energy_above_the_lowest_ev": 0.000}
{"conformer": "2", "shape": "C1-C2-C3-C4 -156°; C4-N5-C6-O7 -16°; N5-C6-O7-C8 179°", "energy_above_the_lowest_ev": 0.005}
{"conformer": "3", "shape": "C1-C2-C3-C4 -32°; C4-N5-C6-O7 -155°; N5-C6-O7-C8 -67°", "energy_above_the_lowest_ev": 0.022}
{"conformer": "4", "shape": "C1-C2-C3-C4 -25°; C4-N5-C6-O7 86°; N5-C6-O7-C8 65°", "energy_above_the_lowest_ev": 0.054}
{"conformer": "5", "shape": "C1-C2-C3-C4 117°; C4-N5-C6-O7 -162°; N5-C6-O7-C8 -67°", "energy_above_the_lowest_ev": 0.090}

**C=C[C@@H]1C[N@@]1OC(C)=O**

{"conformer": "1", "shape": "C1-C2-C3-C4 -145°; C4-N5-O6-C7 -84°; N5-O6-C7-C8 -175°", "energy_above_the_lowest_ev": 0.000}
{"conformer": "2", "shape": "C1-C2-C3-C4 -33°; C4-N5-O6-C7 145°; N5-O6-C7-C8 175°", "energy_above_the_lowest_ev": 0.010}
{"conformer": "3", "shape": "C1-C2-C3-C4 86°; C4-N5-O6-C7 151°; N5-O6-C7-C8 176°", "energy_above_the_lowest_ev": 0.015}
{"conformer": "4", "shape": "C1-C2-C3-C4 -28°; C4-N5-O6-C7 -143°; N5-O6-C7-C8 -1°", "energy_above_the_lowest_ev": 0.097}